## Computed enthalpies of isomers of C8H7FN2O (gas phase, 298.15 K, machine-learned potential, ±0.9 kJ/mol)

| isomer | enthalpy above the lowest of these (kJ/mol) |
| --- | --- |
| O=C1N[C@H](F)[C@H]1c1ccncc1 | 0.0 |
| O=C1N[C@H](F)[C@@H]1c1ccncc1 | 4.2 |